Heats of reaction (calculated, isolated molecules, 298.15 K, from a machine-learned potential, ±4 kJ/mol)

reaction: ΔH (kJ/mol); Gibbs energy of reaction (kJ/mol)
- Cc1ccc(C(O)C(O)CC2CO2)cc1 + ClCl ⇌ Cc1ccc(C(O)C(O)CC2CO2)cc1Cl + Cl: -126; -122
- Cc1ccc(C(O)C(O)CC2CO2)cc1 + ClCl ⇌ Cc1ccc(C(O)(Cl)C(O)CC2CO2)cc1 + Cl: -137; -133
- Cc1ccc(C(O)C(O)CC2CO2)cc1 + ClCl ⇌ Cc1ccc(C(O)C(O)CC2(Cl)CO2)cc1 + Cl: -130; -125
- Cc1ccc(C(O)C(O)CC2CO2)cc1 + O[N+](=O)[O-] ⇌ Cc1ccc(C(O)C(O)CC2CO2)c([N+](=O)[O-])c1 + O: -116; -107
- Cc1ccc(C(O)C(O)CC2CO2)cc1 ⇌ Cc1ccc(C(=O)C(O)CC2CO2)cc1 + [H][H]: 59; 21
- Cc1ccc(C(O)C(O)CC2CO2)cc1 + O[N+](=O)[O-] ⇌ Cc1ccc(C(O)C(O)CC2CO2)cc1[N+](=O)[O-] + O: -115; -103
- Cc1ccc(C(O)C(O)CC2CO2)cc1 + O ⇌ Cc1ccc(C(O)C(O)CC(O)CO)cc1: -94; -47
- Cc1ccc(C(O)C(O)CC2CO2)cc1 ⇌ Cc1ccc(C=C(O)CC2CO2)cc1 + O: 19; -27
- N#Cc1cnc(C#N)cn1 + ClCl ⇌ N#Cc1cnc(C#N)c(Cl)n1 + Cl: -114; -113
- N#Cc1cnc(C#N)cn1 + O[N+](=O)[O-] ⇌ N#Cc1cnc(C#N)c([N+](=O)[O-])n1 + O: -75; -72
- N#Cc1cnc(C#N)cn1 + O ⇌ N#Cc1cnc(C(N)=O)cn1: -109; -63